Conformers, computed (gas phase, atoms numbered as in the SMILES, hydrogens last, machine-learned potential, ±0.1 kcal/mol):

**CCO[C@@H]1C[C@@H](NC(=O)n2ncnn2)[C@H](F)CN1**

conformer: shape | relative energy (kcal/mol)
- 1: C1-C2-O3-C4 -110°; C2-O3-C4-C5 -172°; C5-C6-N7-C8 -159°; C6-N7-C8-O9 -3°; N7-C8-N10-N11 1°; O3 on C4 equatorial; N7 on C6 axial; F16 on C15 axial | 0.00
- 2: C1-C2-O3-C4 -173°; C2-O3-C4-C5 -69°; C5-C6-N7-C8 -102°; C6-N7-C8-O9 -6°; N7-C8-N10-N11 176° | 0.88
- 3: C1-C2-O3-C4 -177°; C2-O3-C4-C5 -74°; C5-C6-N7-C8 -135°; C6-N7-C8-O9 4°; N7-C8-N10-N11 -177°; hydrogen bond N7-H···N18 2.26 Å | 1.87
- 4: C1-C2-O3-C4 -179°; C2-O3-C4-C5 -166°; C5-C6-N7-C8 61°; C6-N7-C8-O9 2°; N7-C8-N10-N11 180°; O3 on C4 equatorial; N7 on C6 axial; F16 on C15 axial | 2.46
- 5: C1-C2-O3-C4 -174°; C2-O3-C4-C5 74°; C5-C6-N7-C8 -158°; C6-N7-C8-O9 -2°; N7-C8-N10-N11 1°; O3 on C4 equatorial; N7 on C6 axial; F16 on C15 axial | 3.24

**CCO[C@@H]1C[C@H](NC(=O)n2ncnn2)[C@H](F)CN1**

- 1: C1-C2-O3-C4 84°; C2-O3-C4-C5 -164°; C5-C6-N7-C8 89°; C6-N7-C8-O9 5°; N7-C8-N10-N11 2°; O3 on C4 equatorial; N7 on C6 equatorial; F16 on C15 axial | 0.00
- 2: C1-C2-O3-C4 -107°; C2-O3-C4-C5 -172°; C5-C6-N7-C8 157°; C6-N7-C8-O9 -6°; N7-C8-N10-N11 179°; O3 on C4 equatorial; N7 on C6 equatorial; F16 on C15 axial | 0.34
- 3: C1-C2-O3-C4 -108°; C2-O3-C4-C5 -171°; C5-C6-N7-C8 98°; C6-N7-C8-O9 5°; N7-C8-N10-N11 -175°; O3 on C4 equatorial; N7 on C6 equatorial; F16 on C15 axial | 0.35
- 4: C1-C2-O3-C4 -178°; C2-O3-C4-C5 -81°; C5-C6-N7-C8 87°; C6-N7-C8-O9 5°; N7-C8-N10-N11 2°; O3 on C4 equatorial; N7 on C6 equatorial; F16 on C15 axial | 2.03

**CCO[C@H]1C[C@@H](N[C@@H](O)C(C)(C)C)C1**

- 1: C1-C2-O3-C4 -180°; C2-O3-C4-C5 -177°; C5-C6-N7-C8 176°; C6-N7-C8-O9 75°; N7-C8-O9-H26 41° | 0.00
- 2: C1-C2-O3-C4 180°; C2-O3-C4-C5 73°; C5-C6-N7-C8 176°; C6-N7-C8-O9 75°; N7-C8-O9-H26 41° | 0.05
- 3: C1-C2-O3-C4 -179°; C2-O3-C4-C5 72°; C5-C6-N7-C8 -90°; C6-N7-C8-O9 67°; N7-C8-O9-H26 45° | 1.05
- 4: C1-C2-O3-C4 73°; C2-O3-C4-C5 168°; C5-C6-N7-C8 176°; C6-N7-C8-O9 76°; N7-C8-O9-H26 41° | 1.27
- 5: C1-C2-O3-C4 180°; C2-O3-C4-C5 73°; C5-C6-N7-C8 57°; C6-N7-C8-O9 95°; N7-C8-O9-H26 21° | 1.64

**CCO[C@H]1C[C@H](N[C@@H](O)C(C)(C)C)C1**

- 1: C1-C2-O3-C4 -179°; C2-O3-C4-C5 77°; C5-C6-N7-C8 81°; C6-N7-C8-O9 71°; N7-C8-O9-H26 -63° | 0.00
- 2: C1-C2-O3-C4 -179°; C2-O3-C4-C5 81°; C5-C6-N7-C8 -179°; C6-N7-C8-O9 68°; N7-C8-O9-H26 -171° | 0.86
- 3: C1-C2-O3-C4 -179°; C2-O3-C4-C5 81°; C5-C6-N7-C8 72°; C6-N7-C8-O9 68°; N7-C8-O9-H26 -61° | 0.90
- 4: C1-C2-O3-C4 179°; C2-O3-C4-C5 -178°; C5-C6-N7-C8 -173°; C6-N7-C8-O9 132°; N7-C8-O9-H26 -18° | 0.99
- 5: C1-C2-O3-C4 -179°; C2-O3-C4-C5 -177°; C5-C6-N7-C8 -169°; C6-N7-C8-O9 99°; N7-C8-O9-H26 26° | 1.10